## Calculated bond lengths and angles (isolated molecules, atoms numbered as in the SMILES, hydrogens last)

### C=C[C@@H]1OC[C@@](/C=C/[Si](C)(C)C)(S(=O)(=O)c2ccccc2)S1

bond: length (Å)
- C1=C2: 1.331
- C2-C3: 1.484
- C3-O4: 1.400
- O4-C5: 1.409
- C5-C6: 1.559
- C6-C7: 1.505
- C7=C8: 1.337
- C8-Si9: 1.865
- Si9-C10: 1.867
- Si9-C11: 1.866
- Si9-C12: 1.869
- C6-S13: 1.829
- S13=O14: 1.438
- S13=O15: 1.434
- S13-C16: 1.759
- C16:C17: 1.392
- C17:C18: 1.389
- C18:C19: 1.392
- C19:C20: 1.392
- C20:C21: 1.389
- C6-S22: 1.806
- S22-C3: 1.847
- C21:C16: 1.392
- C1-H23: 1.080
- C1-H24: 1.082
- C2-H25: 1.082
- C3-H26: 1.093
- C5-H27: 1.093
- C5-H28: 1.086
- C7-H29: 1.086
- C8-H30: 1.089
- C10-H31: 1.091
- C10-H32: 1.090
- C10-H33: 1.091
- C11-H34: 1.091
- C11-H35: 1.091
- C11-H36: 1.091
- C12-H37: 1.091
- C12-H38: 1.091
- C12-H39: 1.091
- C17-H40: 1.080
- C18-H41: 1.081
- C19-H42: 1.081
- C20-H43: 1.080
- C21-H44: 1.080

angle: value (degrees)
- C1-C2-C3: 122.6
- C2-C3-O4: 110.6
- C2-C3-S22: 110.3
- O4-C3-S22: 104.7
- C3-O4-C5: 107.7
- O4-C5-C6: 108.0
- C5-C6-C7: 112.6
- C5-C6-S13: 105.3
- C5-C6-S22: 105.1
- C7-C6-S13: 108.1
- C7-C6-S22: 115.0
- S13-C6-S22: 110.4
- C6-C7-C8: 126.5
- C7-C8-Si9: 123.5

### C=C[C@@H]1OC[C@](/C=C/[Si](C)(C)C)(S(=O)(=O)c2ccccc2)S1

bond: length (Å)
- C1=C2: 1.331
- C2-C3: 1.485
- C3-O4: 1.403
- O4-C5: 1.408
- C5-C6: 1.539
- C6-C7: 1.509
- C7=C8: 1.337
- C8-Si9: 1.867
- Si9-C10: 1.866
- Si9-C11: 1.869
- Si9-C12: 1.865
- C6-S13: 1.836
- S13=O14: 1.433
- S13=O15: 1.438
- S13-C16: 1.763
- C16:C17: 1.391
- C17:C18: 1.389
- C18:C19: 1.392
- C19:C20: 1.392
- C20:C21: 1.389
- C6-S22: 1.800
- S22-C3: 1.859
- C21:C16: 1.391
- C1-H23: 1.080
- C1-H24: 1.082
- C2-H25: 1.083
- C3-H26: 1.093
- C5-H27: 1.088
- C5-H28: 1.095
- C7-H29: 1.087
- C8-H30: 1.088
- C10-H31: 1.091
- C10-H32: 1.090
- C10-H33: 1.091
- C11-H34: 1.091
- C11-H35: 1.091
- C11-H36: 1.091
- C12-H37: 1.091
- C12-H38: 1.091
- C12-H39: 1.091
- C17-H40: 1.080
- C18-H41: 1.080
- C19-H42: 1.081
- C20-H43: 1.080
- C21-H44: 1.080

angle: value (degrees)
- C1-C2-C3: 122.4
- C2-C3-O4: 110.1
- C2-C3-S22: 110.9
- O4-C3-S22: 106.2
- C3-O4-C5: 108.8
- O4-C5-C6: 108.3
- C5-C6-C7: 111.0
- C5-C6-S13: 111.2
- C5-C6-S22: 104.1
- C7-C6-S13: 104.2
- C7-C6-S22: 116.2
- S13-C6-S22: 110.3
- C6-C7-C8: 126.2
- C7-C8-Si9: 123.1